**Calculated conformers (isolated molecules, atoms numbered as in the SMILES, hydrogens last, machine-learned potential, ±0.1 kcal/mol)**

C1CS[C@@H]2O[C@H]3OCC[C@@H]3[C@@H]2C1

| conformer | shape | ΔE (kcal/mol) |
| --- | --- | --- |
| 1 | O5 on C4 axial; C10 on C11 equatorial | 0.00 |
| 2 | differs in other angles | 2.50 |

CP(C)C/C(=N/O)c1ccc(F)cc1

| conformer | shape | ΔE (kcal/mol) |
| --- | --- | --- |
| 1 | C1-P2-C4-C5 -74°; P2-C4-C5-N6 92°; C5-N6-O7-H23 178°; C4-C5-C8-C9 42° | 0.00 |
| 2 | C1-P2-C4-C5 174°; P2-C4-C5-N6 -107°; C5-N6-O7-H23 176°; C4-C5-C8-C9 51° | 0.03 |
| 3 | C1-P2-C4-C5 -53°; P2-C4-C5-N6 -98°; C5-N6-O7-H23 175°; C4-C5-C8-C9 44° | 0.12 |
| 4 | C1-P2-C4-C5 179°; P2-C4-C5-N6 -107°; C5-N6-O7-H23 177°; C4-C5-C8-C9 -124° | 0.33 |